Vibrations, computed (isolated molecules, harmonic):

**C#CCC(O)(O)OC(F)(F)F, C5H5F3O3**

Frequencies (harmonic, cm-1): 58, 62, 113, 143, 183, 284, 321, 334, 343, 363, 394, 426, 466, 520, 533, 615, 624, 650, 655, 681, 737, 811, 890, 973, 983, 1038, 1122, 1168, 1205, 1227, 1272, 1314, 1328, 1389, 1471, 1489, 2183, 3085, 3139, 3460, 3775, 3817
Zero-point energy: 65.2 kcal/mol
Entropy at 298.15 K (vibrations below 60 cm^-1 counted as 60): 426.0 J/(mol K)
Rotational constants (GHz): 1.711, 0.862, 0.717

**C#CCCC(O)(O)C#N, C6H7NO2**

Frequencies (harmonic, cm-1): 48, 120, 144, 185, 219, 285, 338, 351, 384, 423, 452, 522, 566, 586, 607, 650, 670, 753, 836, 929, 979, 1005, 1075, 1123, 1142, 1251, 1279, 1359, 1375, 1385, 1453, 1480, 1484, 2171, 2294, 3066, 3076, 3114, 3132, 3458, 3718, 3814
Zero-point energy: 76.2 kcal/mol
Entropy at 298.15 K (vibrations below 60 cm^-1 counted as 60): 394.7 J/(mol K)
Rotational constants (GHz): 3.461, 1.016, 0.959

**C#CCCC(O)(O)C(F)F, C6H8F2O2**

Frequencies (harmonic, cm-1): 45, 84, 119, 174, 186, 271, 300, 336, 340, 379, 399, 438, 466, 527, 567, 595, 648, 665, 700, 830, 846, 932, 976, 1015, 1074, 1124, 1135, 1150, 1192, 1264, 1283, 1351, 1369, 1378, 1387, 1412, 1477, 1481, 1495, 2170, 3065, 3069, 3113, 3121, 3131, 3458, 3749, 3807
Zero-point energy: 85.9 kcal/mol
Entropy at 298.15 K (vibrations below 60 cm^-1 counted as 60): 416.1 J/(mol K)
Rotational constants (GHz): 2.743, 0.806, 0.720

**C#CCCC(O)(O)[C@@H]1CO1, C7H10O3**

Frequencies (harmonic, cm-1): 46, 88, 133, 175, 186, 269, 295, 340, 343, 398, 437, 462, 497, 538, 577, 642, 646, 662, 769, 826, 861, 916, 931, 977, 977, 1055, 1077, 1104, 1134, 1167, 1170, 1188, 1250, 1270, 1293, 1354, 1367, 1377, 1421, 1477, 1480, 1492, 1529, 2170, 3057, 3063, 3105, 3117, 3123, 3163, 3222, 3459, 3761, 3764
Zero-point energy: 101.8 kcal/mol
Entropy at 298.15 K (vibrations below 60 cm^-1 counted as 60): 412.4 J/(mol K)
Rotational constants (GHz): 3.239, 0.791, 0.733

**C#CCCC(O)(O)CC(C)=O, C8H12O3**

Frequencies (harmonic, cm-1): 44, 59, 82, 126, 157, 173, 194, 258, 310, 330, 343, 390, 427, 440, 483, 508, 541, 576, 606, 643, 659, 676, 799, 817, 847, 912, 925, 972, 1007, 1014, 1042, 1082, 1119, 1182, 1188, 1236, 1251, 1298, 1338, 1369, 1374, 1379, 1399, 1466, 1474, 1478, 1482, 1484, 1495, 1758, 2169, 3042, 3056, 3063, 3072, 3106, 3114, 3118, 3132, 3167, 3460, 3690, 3760
Zero-point energy: 118.9 kcal/mol
Entropy at 298.15 K (vibrations below 60 cm^-1 counted as 60): 452.5 J/(mol K)
Rotational constants (GHz): 2.335, 0.610, 0.578

**C=C(C)C(C)(O)O, C5H10O2**

Frequencies (harmonic, cm-1): 70, 181, 235, 240, 284, 323, 366, 378, 405, 474, 524, 551, 588, 722, 754, 925, 937, 962, 970, 1025, 1072, 1075, 1141, 1192, 1273, 1353, 1406, 1415, 1430, 1448, 1484, 1494, 1502, 1507, 1703, 3043, 3051, 3111, 3134, 3136, 3154, 3155, 3246, 3808, 3819
Zero-point energy: 91.6 kcal/mol
Entropy at 298.15 K (vibrations below 60 cm^-1 counted as 60): 364.1 J/(mol K)
Rotational constants (GHz): 3.380, 2.397, 1.971